Computed conformers (gas phase, atoms numbered as in the SMILES, hydrogens last, ±0.4 kJ/mol)

**C=CO[C@H]1COCO[C@H]1SCc1cnon1**

conformer	shape	energy above the lowest (kJ/mol)
1	C1-C2-O3-C4 1°; C2-O3-C4-C5 79°; O8-C9-S10-C11 -72°; C9-S10-C11-C12 -69°; S10-C11-C12-C13 -72°; O3 on C4 axial; S10 on C9 equatorial	0.0
2	C1-C2-O3-C4 -159°; C2-O3-C4-C5 74°; O8-C9-S10-C11 -71°; C9-S10-C11-C12 -69°; S10-C11-C12-C13 -73°; O3 on C4 axial; S10 on C9 equatorial	6.0
3	C1-C2-O3-C4 3°; C2-O3-C4-C5 78°; O8-C9-S10-C11 48°; C9-S10-C11-C12 -73°; S10-C11-C12-C13 -36°; O3 on C4 axial; S10 on C9 equatorial	9.4
4	C1-C2-O3-C4 6°; C2-O3-C4-C5 139°; O8-C9-S10-C11 -80°; C9-S10-C11-C12 56°; S10-C11-C12-C13 61°; O3 on C4 axial; S10 on C9 equatorial	10.3

**C=CO[C@H]1COCO[C@@H]1SCc1cnon1**

conformer	shape	energy above the lowest (kJ/mol)
1	C1-C2-O3-C4 -1°; C2-O3-C4-C5 85°; O8-C9-S10-C11 -63°; C9-S10-C11-C12 -88°; S10-C11-C12-C13 -49°; O3 on C4 equatorial; S10 on C9 equatorial	0.0
2	C1-C2-O3-C4 4°; C2-O3-C4-C5 141°; O8-C9-S10-C11 61°; C9-S10-C11-C12 68°; S10-C11-C12-C13 73°; O3 on C4 equatorial; S10 on C9 equatorial	3.1
3	C1-C2-O3-C4 -165°; C2-O3-C4-C5 86°; O8-C9-S10-C11 -66°; C9-S10-C11-C12 -88°; S10-C11-C12-C13 -52°; O3 on C4 equatorial; S10 on C9 equatorial	4.4
4	C1-C2-O3-C4 170°; C2-O3-C4-C5 120°; O8-C9-S10-C11 -58°; C9-S10-C11-C12 -92°; S10-C11-C12-C13 -59°; O3 on C4 equatorial; S10 on C9 equatorial	5.0
5	C1-C2-O3-C4 -165°; C2-O3-C4-C5 84°; O8-C9-S10-C11 85°; C9-S10-C11-C12 -54°; S10-C11-C12-C13 -66°; O3 on C4 equatorial; S10 on C9 equatorial	7.7

**CC(=O)Nc1ccc(F)s1**

conformer	shape	energy above the lowest (kJ/mol)
1	C1-C2-N4-C5 178°; C2-N4-C5-C6 -179°	0.0
2	C1-C2-N4-C5 -178°; C2-N4-C5-C6 -1°	7.5
3	C1-C2-N4-C5 1°; C2-N4-C5-C6 179°	20.2
4	C1-C2-N4-C5 0°; C2-N4-C5-C6 1°	21.4

**C=C[C@H](O)C[C@H](C=C)SC**

conformer	shape	energy above the lowest (kJ/mol)
1	C1-C2-C3-O4 8°; C2-C3-O4-H15 63°; C2-C3-C5-C6 -177°; C3-C5-C6-C7 -172°; C5-C6-C7-C8 127°	0.0
2	C1-C2-C3-O4 -127°; C2-C3-O4-H15 -178°; C2-C3-C5-C6 -172°; C3-C5-C6-C7 -68°; C5-C6-C7-C8 128°	4.6
3	C1-C2-C3-O4 -121°; C2-C3-O4-H15 54°; C2-C3-C5-C6 -67°; C3-C5-C6-C7 -70°; C5-C6-C7-C8 -16°	5.3
4	C1-C2-C3-O4 3°; C2-C3-O4-H15 -179°; C2-C3-C5-C6 -166°; C3-C5-C6-C7 63°; C5-C6-C7-C8 115°	7.1
5	C1-C2-C3-O4 3°; C2-C3-O4-H15 179°; C2-C3-C5-C6 -164°; C3-C5-C6-C7 65°; C5-C6-C7-C8 -125°	7.1